**Pair of linked rings of single atoms of F and Li, Li12F12, calculated**

Start (Å):
Li (4.04, 0.02, 0.06); Li (3.29, 1.90, -0.02); Li (1.89, 3.31, -0.00); Li (-0.07, 3.69, -0.02); Li (-2.02, 3.26, 0.11); Li (-3.24, 1.90, -0.06); Li (-3.66, -0.04, -0.08); Li (-3.31, -1.86, 0.04); Li (-1.87, -3.43, 0.06); Li (0.10, -3.75, 0.03); Li (1.90, -3.13, -0.01); Li (3.27, -1.82, 0.09); F (7.95, 0.03, -0.01); F (7.13, -0.14, 1.80); F (5.87, -0.04, 3.24); F (3.88, -0.00, 3.76); F (1.94, -0.06, 3.28); F (0.67, 0.00, 1.87); F (0.18, 0.05, -0.07); F (0.59, -0.03, -1.90); F (2.06, 0.17, -3.32); F (3.99, -0.05, -3.72); F (5.76, -0.06, -3.17); F (7.20, 0.08, -1.98)

Relaxed: Li12F10 and F2 (fluorine)
Energy released: 1412 kcal/mol, ±2%

Relaxed positions (Å):
Li 6.05 1.25 0.61
Li 4.07 2.11 -0.56
Li 4.32 4.22 0.55
Li 1.23 3.84 -0.28
Li -0.86 5.37 0.97
Li -1.69 2.61 0.23
Li -2.78 -0.54 0.10
Li -2.73 -3.84 0.47
Li -2.41 -6.72 0.72
Li 0.21 -5.30 0.75
Li 3.16 -3.73 0.73
Li 5.16 -1.00 0.62
F 6.49 -0.16 1.45
F 2.93 3.58 -0.33
F 5.45 2.98 0.38
F 4.29 -2.50 0.62
F 1.76 -4.71 0.78
F -3.02 -2.20 0.29
F -2.37 1.11 0.03
F -1.31 0.20 -3.77
F -1.69 0.60 -2.47
F 4.61 0.52 -0.34
F 8.62 1.53 -1.31
F 8.04 0.75 -0.27